# Conformers of CC(=O)OCC(=N)OCc1ccc([N+](=O)[O-])cc1, calculated (gas phase, atoms numbered as in the SMILES, hydrogens last, machine-learned potential, ±0.4 kJ/mol)

conformer,shape,relative energy (kJ/mol)
1,C1-C2-O4-C5 -179°; C2-O4-C5-C6 179°; O4-C5-C6-N7 -3°; C5-C6-O8-C9 176°; C6-O8-C9-C10 -80°,0.0
2,C1-C2-O4-C5 179°; C2-O4-C5-C6 -89°; O4-C5-C6-N7 -7°; C5-C6-O8-C9 179°; C6-O8-C9-C10 177°,2.3
3,C1-C2-O4-C5 -180°; C2-O4-C5-C6 -86°; O4-C5-C6-N7 -9°; C5-C6-O8-C9 179°; C6-O8-C9-C10 176°,2.3
4,C1-C2-O4-C5 -180°; C2-O4-C5-C6 -88°; O4-C5-C6-N7 -6°; C5-C6-O8-C9 179°; C6-O8-C9-C10 -178°,2.8
5,C1-C2-O4-C5 -180°; C2-O4-C5-C6 84°; O4-C5-C6-N7 -80°; C5-C6-O8-C9 -176°; C6-O8-C9-C10 83°,6.3